Reaction enthalpies from bond strengths (computed, isolated molecules, 298.15 K, bond dissociation enthalpies in kJ/mol, ±2 kJ/mol)

COC(=O)CC=COC(C)=O + O → CO + CC(=O)OC=CCC(=O)O
Broken: C-O in COC(=O)CC=COC(C)=O 367.2, O-H in O 496.4
Formed: C-O in CO 384.1, O-H in CC(=O)OC=CCC(=O)O 459.1
ΔH = 863.6 - 843.2 = 20.4 kJ/mol

NCc1ncncn1 + ClCl → Cl + NC(Cl)c1ncncn1
Broken: H-C in NCc1ncncn1 311.9, Cl-Cl in ClCl 242.0
Formed: H-Cl in Cl 431.1, C-Cl in NC(Cl)c1ncncn1 260.5
ΔH = 553.9 - 691.6 = -137.7 kJ/mol